Electron affinities of radicals (computed, gas phase, 298.15 K, ±2 kJ/mol)

{"radical": "[O]C(=O)CCCCC(=O)OO", "anion": "O=C([O-])CCCCC(=O)OO", "electron_affinity_kj_per_mol": 354}
{"radical": "O=C(O)[CH]CCCC(=O)OO", "anion": "O=C(O)[CH-]CCCC(=O)OO", "electron_affinity_kj_per_mol": 221}
{"radical": "O=C(O)CCC[CH]C(=O)OO", "anion": "O=C(O)CCC[CH-]C(=O)OO", "electron_affinity_kj_per_mol": 282}
{"radical": "[O]OC(=O)CCCCC(=O)O", "anion": "O=C(O)CCCCC(=O)O[O-]", "electron_affinity_kj_per_mol": 264}
{"radical": "[O]C(=O)CCCCCO", "anion": "O=C([O-])CCCCCO", "electron_affinity_kj_per_mol": 374}
{"radical": "O=C(O)[CH]CCCCO", "anion": "O=C(O)[CH-]CCCCO", "electron_affinity_kj_per_mol": 208}
{"radical": "[O]C(=O)CCCCS", "anion": "O=C([O-])CCCCS", "electron_affinity_kj_per_mol": 343}
{"radical": "O=C(O)[CH]CCCS", "anion": "O=C(O)[CH-]CCCS", "electron_affinity_kj_per_mol": 181}
{"radical": "O=C(O)CCCC[S]", "anion": "O=C(O)CCCC[S-]", "electron_affinity_kj_per_mol": 271}
{"radical": "O=C[CH]CCCC(=O)OO", "anion": "O=C[CH-]CCCC(=O)OO", "electron_affinity_kj_per_mol": 228}
{"radical": "O=CCCC[CH]C(=O)OO", "anion": "O=CCCC[CH-]C(=O)OO", "electron_affinity_kj_per_mol": 223}
{"radical": "[O]OC(=O)CCCCC=O", "anion": "O=CCCCCC(=O)O[O-]", "electron_affinity_kj_per_mol": 228}
{"radical": "O=C[CH]CCCC1CC1", "anion": "O=C[CH-]CCCC1CC1", "electron_affinity_kj_per_mol": 184}
{"radical": "O=C[CH]CCCCc1ccccc1", "anion": "O=C[CH-]CCCCc1ccccc1", "electron_affinity_kj_per_mol": 191}
{"radical": "O=CCCCC[S]", "anion": "O=CCCCC[S-]", "electron_affinity_kj_per_mol": 214}
{"radical": "[O]P(=O)(O)CCCCF", "anion": "O=P([O-])(O)CCCCF", "electron_affinity_kj_per_mol": 421}
{"radical": "[O]P(=O)(O)OCCCCBr", "anion": "O=P([O-])(O)OCCCCBr", "electron_affinity_kj_per_mol": 438}
{"radical": "[O]P(=O)(O)OCCCCCc1ccccc1", "anion": "O=P([O-])(O)OCCCCCc1ccccc1", "electron_affinity_kj_per_mol": 442}
{"radical": "[O]S(=O)(=O)OCCCCBr", "anion": "O=S(=O)([O-])OCCCCBr", "electron_affinity_kj_per_mol": 481}